**Bond lengths and angles of O/N=C(/O[C@]12CCO[C@@H]1CNC2)c1ccccc1, calculated (gas phase, atoms numbered as in the SMILES, hydrogens last)**

bond: length (Å)
O1-N2: 1.411
N2=C3: 1.282
C3-O4: 1.349
O4-C5: 1.443
C5-C6: 1.516
C6-C7: 1.557
C7-O8: 1.444
O8-C9: 1.402
C9-C10: 1.509
C10-N11: 1.491
N11-C12: 1.491
C3-C13: 1.479
C13:C14: 1.398
C14:C15: 1.388
C15:C16: 1.391
C16:C17: 1.390
C17:C18: 1.389
C9-C5: 1.517
C18:C13: 1.397
C12-C5: 1.515

angle: value (degrees)
O1-N2-C3: 112.5
N2-C3-O4: 118.7
N2-C3-C13: 129.9
O4-C3-C13: 111.4
C3-O4-C5: 119.4
O4-C5-C6: 109.5
O4-C5-C9: 104.6
O4-C5-C12: 109.6
C6-C5-C9: 99.3
C6-C5-C12: 130.1
C9-C5-C12: 99.5
C5-C6-C7: 101.1
C6-C7-O8: 107.9
C7-O8-C9: 104.5